## Reaction thermochemistry, computed (isolated molecules, 298.15 K, ±0.7 kcal/mol)

| reaction | ΔH (kcal/mol) | Gibbs energy of reaction (kcal/mol) |
| --- | --- | --- |
| CC(C)(C)CCC(O)c1cccc(N)c1 ⇌ CC(C)(C)CC=Cc1cccc(N)c1 + O | 7.0 | -4.8 |
| CC(C)C + CCC=Cc1cccc(N)c1 ⇌ CC(C)(C)CC=Cc1cccc(N)c1 + C | -5.4 | -3.0 |
| CC(C)(C)CC=Cc1cc(N)cc([N+](=O)[O-])c1 + O ⇌ CC(C)(C)CC=Cc1cccc(N)c1 + O[N+](=O)[O-] | 31.5 | 29.9 |
| CC(C)(C)CC1CC=CCC1c1cccc(N)c1 ⇌ CC(C)(C)CC=Cc1cccc(N)c1 + C=CC=C | 34.8 | 19.0 |
| CC(=NO)c1ncc(Br)cn1 + O ⇌ CC(=O)c1ncc(Br)cn1 + NO | 12.7 | 11.2 |
| CN=C(C)c1ncc(Br)cn1 + O ⇌ CC(=O)c1ncc(Br)cn1 + CN | 2.0 | 0.7 |
| CC=O + Cc1ncc(Br)cn1 ⇌ CC(=O)c1ncc(Br)cn1 + C | -3.4 | -0.7 |
| CC(O)(C#N)c1ncc(Br)cn1 ⇌ CC(=O)c1ncc(Br)cn1 + C#N | 13.6 | 1.9 |
| CC1CC(C(N)=O)CCC1=O ⇌ CC1CC(C#N)CCC1=O + O | 16.7 | 6.1 |
| CC1CC(C#N)CCC1O ⇌ CC1CC(C#N)CCC1=O + [H][H] | 15.6 | 6.5 |
| CC1CC(C#N)CCC1(O)O ⇌ CC1CC(C#N)CCC1=O + O | 7.4 | -4.6 |
| CC1(Cl)CC(C#N)CCC1=O + Cl ⇌ CC1CC(C#N)CCC1=O + ClCl | 30.0 | 29.2 |
| O=C(O)N(Br)C(=O)O + O ⇌ O=CN(Br)C(=O)O + OO | 80.7 | 79.3 |
| CNC(=O)N(Br)C=O + O ⇌ O=CN(Br)C(=O)O + CN | 9.9 | 9.7 |
| COC(=O)N(Br)C=O + O ⇌ O=CN(Br)C(=O)O + CO | 4.9 | 4.4 |
| O=C(O)NBr + O=CO ⇌ O=CN(Br)C(=O)O + O | 0.9 | 2.7 |